**Heats of reaction, calculated (isolated molecules, 298.15 K, machine-learned potential, ±3 kJ/mol)**

reaction: type | ΔH (kJ/mol)
C#Cc1ccc2nc(S(C)(=O)=O)[nH]c2c1 + O[N+](=O)[O-] (nitric acid) ⇌ C#Cc1cc2[nH]c(S(C)(=O)=O)nc2cc1[N+](=O)[O-] + O (water): nitration of the aromatic ring with nitric acid | -101
C#Cc1ccc2nc(S(C)(=O)=O)[nH]c2c1 + ClCl (chlorine) ⇌ C#Cc1cc2[nH]c(S(C)(=O)=O)nc2cc1Cl + Cl (hydrogen chloride): chlorination of the aromatic ring | -113
C#Cc1ccc2nc(S(C)(=O)=O)[nH]c2c1 + [H][H] (hydrogen) ⇌ C=Cc1ccc2nc(S(C)(=O)=O)[nH]c2c1: hydrogenation of the C#C bond to C=C | -172
C#Cc1ccc2nc(S(C)(=O)=O)[nH]c2c1 + O[N+](=O)[O-] (nitric acid) ⇌ C#Cc1cc([N+](=O)[O-])c2nc(S(C)(=O)=O)[nH]c2c1 + O (water): nitration of the aromatic ring with nitric acid | -100
CSc1cc(S(C)(=O)=O)[nH]n1 + ClCl (chlorine) ⇌ CS(=O)(=O)c1cc(SCCl)n[nH]1 + Cl (hydrogen chloride): chlorination of a saturated carbon | -107
CSc1cc(S(C)(=O)=O)[nH]n1 + ClCl (chlorine) ⇌ CSc1n[nH]c(S(C)(=O)=O)c1Cl + Cl (hydrogen chloride): chlorination of the aromatic ring | -106
CSc1cc(S(C)(=O)=O)[nH]n1 + OO (hydrogen peroxide) ⇌ CS(=O)c1cc(S(C)(=O)=O)[nH]n1 + O (water): oxidation of the sulfur atom with hydrogen peroxide | -200
CSc1cc(S(C)(=O)=O)[nH]n1 + O[N+](=O)[O-] (nitric acid) ⇌ CSc1n[nH]c(S(C)(=O)=O)c1[N+](=O)[O-] + O (water): nitration of the aromatic ring with nitric acid | -105
C=Cc1cccc(C(=O)OCC=O)c1 + C (methane) ⇌ C=C (ethylene) + Cc1cccc(C(=O)OCC=O)c1: exchange of groups with methane | 28
C=Cc1cccc(C(=O)OCC=O)c1 + O[N+](=O)[O-] (nitric acid) ⇌ C=Cc1cc(C(=O)OCC=O)cc([N+](=O)[O-])c1 + O (water): nitration of the aromatic ring with nitric acid | -124
C=Cc1cccc(C(=O)OCC=O)c1 + O[N+](=O)[O-] (nitric acid) ⇌ C=Cc1ccc([N+](=O)[O-])c(C(=O)OCC=O)c1 + O (water): nitration of the aromatic ring with nitric acid | -101
C=Cc1cccc(C(=O)OCC=O)c1 + Cl (hydrogen chloride) ⇌ O=CCOC(=O)c1cccc(CCCl)c1: addition of hydrogen chloride to the C=C bond | -54